**Conformers (calculated, gas phase, atoms numbered as in the SMILES, hydrogens last, ±0.4 kJ/mol)**

O=C[C@H]1CCC[C@@H](C(=O)O)O1

conformer: shape, relative energy (kJ/mol)
1: O1-C2-C3-C4 50°; C6-C7-C8-O9 -58°; C7-C8-O10-H21 1°; C2 on C3 equatorial; C8 on C7 equatorial; hydrogen bond O10-H···O11 1.91 Å, 0.00
2: O1-C2-C3-C4 52°; C6-C7-C8-O9 108°; C7-C8-O10-H21 178°; C2 on C3 equatorial; C8 on C7 equatorial, 4.76
3: O1-C2-C3-C4 52°; C6-C7-C8-O9 -22°; C7-C8-O10-H21 178°; C2 on C3 equatorial; C8 on C7 equatorial, 5.92
4: O1-C2-C3-C4 18°; C6-C7-C8-O9 110°; C7-C8-O10-H21 179°; C2 on C3 axial; C8 on C7 axial, 9.56

C#CC/C=C/C=C/C=C

1: C2-C3-C4-C5 0°; C4-C5-C6-C7 180°; C6-C7-C8-C9 180°, 0.00
2: C2-C3-C4-C5 122°; C4-C5-C6-C7 179°; C6-C7-C8-C9 179°, 2.56
3: C2-C3-C4-C5 2°; C4-C5-C6-C7 -179°; C6-C7-C8-C9 29°, 13.07
4: C2-C3-C4-C5 0°; C4-C5-C6-C7 -30°; C6-C7-C8-C9 180°, 13.13
5: C2-C3-C4-C5 -123°; C4-C5-C6-C7 -30°; C6-C7-C8-C9 180°, 15.32

C#CC/C=C\C=C/C=C

1: C2-C3-C4-C5 -124°; C4-C5-C6-C7 -180°; C6-C7-C8-C9 -179°, 0.00
2: C2-C3-C4-C5 -122°; C4-C5-C6-C7 55°; C6-C7-C8-C9 -176°, 6.43
3: C2-C3-C4-C5 -132°; C4-C5-C6-C7 -54°; C6-C7-C8-C9 175°, 7.34
4: C2-C3-C4-C5 123°; C4-C5-C6-C7 170°; C6-C7-C8-C9 -39°, 12.40

NC(=O)[C@H]1CCC(=O)[C@H](Cl)C1

1: H12-N1-C2-O3 -179°; N1-C2-C4-C5 117°, 0.00
2: H12-N1-C2-O3 -169°; N1-C2-C4-C5 -62°, 10.88
3: H12-N1-C2-O3 -3°; N1-C2-C4-C5 133°, 19.90
4: H12-N1-C2-O3 167°; N1-C2-C4-C5 -101°, 29.59

NC(=O)[C@H]1CCC(=O)[C@@H](Cl)C1

1: H12-N1-C2-O3 178°; N1-C2-C4-C5 128°, 0.00
2: H12-N1-C2-O3 -165°; N1-C2-C4-C5 177°, 0.88
3: H12-N1-C2-O3 4°; N1-C2-C4-C5 -64°, 5.28
4: H12-N1-C2-O3 -2°; N1-C2-C4-C5 158°, 12.95

Cc1ccc(COC(=O)/C=C\CN)cc1

1: C4-C5-C6-O7 -83°; C5-C6-O7-C8 -85°; C6-O7-C8-O9 -3°; O7-C8-C10-C11 -168°; C10-C11-C12-N13 -78°, 0.00
2: C4-C5-C6-O7 100°; C5-C6-O7-C8 -84°; C6-O7-C8-O9 -2°; O7-C8-C10-C11 -168°; C10-C11-C12-N13 152°, 1.10
3: C4-C5-C6-O7 -99°; C5-C6-O7-C8 85°; C6-O7-C8-O9 3°; O7-C8-C10-C11 -172°; C10-C11-C12-N13 161°, 1.24
4: C4-C5-C6-O7 -99°; C5-C6-O7-C8 -178°; C6-O7-C8-O9 0°; O7-C8-C10-C11 -166°; C10-C11-C12-N13 -80°, 2.67
5: C4-C5-C6-O7 -100°; C5-C6-O7-C8 176°; C6-O7-C8-O9 0°; O7-C8-C10-C11 -176°; C10-C11-C12-N13 166°, 3.59